## Bond dissociation enthalpy by substituent, computed (gas phase, 298.15 K, ±0.02 eV)

substituent	molecule	product	bond dissociation enthalpy (eV)
aminomethyl	NCc1ccccc1C(=O)O	NCc1cc[c]cc1C(=O)O + [H]	4.905
carbamoyl	NC(=O)c1ccccc1C(=O)O	NC(=O)c1cc[c]cc1C(=O)O + [H]	4.909
methoxycarbonyl	COC(=O)c1ccccc1C(=O)O	COC(=O)c1cc[c]cc1C(=O)O + [H]	4.911
isopropyl	CC(C)c1ccccc1C(=O)O	CC(C)c1cc[c]cc1C(=O)O + [H]	4.912
acetyl	CC(=O)c1ccccc1C(=O)O	CC(=O)c1cc[c]cc1C(=O)O + [H]	4.914
hydroxymethyl	O=C(O)c1ccccc1CO	O=C(O)c1c[c]ccc1CO + [H]	4.915
tert-butyl	CC(C)(C)c1ccccc1C(=O)O	CC(C)(C)c1cc[c]cc1C(=O)O + [H]	4.915
mercapto	O=C(O)c1ccccc1S	O=C(O)c1c[c]ccc1S + [H]	4.934